Interaction energies, calculated (isolated molecules, molecules kept rigid in the shapes that they have in contact, zero with the same shapes far apart, from a machine-learned potential, ±0.4 kJ/mol):

[SiH3]c1ccno1 and formamide (NC=O), N···H

distance (Å)	interaction energy (kJ/mol)
1.65	-16
1.85	-33
2.05	-37
2.25	-35
2.45	-31
2.75	-24
3.05	-18
3.55	-11
4.05	-7
5.05	-3
6.05	-2
8.05	-1

CO[SiH2]N and fluorobenzene (Fc1ccccc1), Si···C

distance (Å)	interaction energy (kJ/mol)
3.82	-8
4.02	-16
4.22	-18
4.42	-17
4.62	-15
4.92	-11
5.22	-8
5.72	-5
6.22	-3
7.22	-1
8.22	-1
10.22	0

CP(C)CN and methylamine (CN), H···N

distance (Å)	interaction energy (kJ/mol)
1.84	-6
2.04	-15
2.24	-17
2.44	-16
2.64	-14
2.94	-11
3.24	-8
3.74	-5
4.24	-3
5.24	-1
6.24	-1
8.24	0